Proton affinities, calculated (gas phase, 298.15 K, ±0.03 eV)

CP(n1nnnc1Cl)C(C#Cc1cc(Br)cnn1)(NN)C(=O)O:

| ion formed | atom | proton affinity (eV) |
| --- | --- | --- |
| CP(n1nnnc1Cl)C(C#Cc1cc(Br)cn[nH+]1)(NN)C(=O)O | N | 9.792 |
| CP(n1nnnc1Cl)C(C#Cc1cc(Br)cnn1)(N[NH3+])C(=O)O | N | 9.555 |
| CP(n1nn[nH+]c1Cl)C(C#Cc1cc(Br)cnn1)(NN)C(=O)O | N | 9.531 |
| CP(n1nnnc1Cl)C(C#Cc1cc(Br)c[nH+]n1)(NN)C(=O)O | N | 9.478 |
| CP(n1n[nH+]nc1Cl)C(C#Cc1cc(Br)cnn1)(NN)C(=O)O | N | 9.147 |
| CP(n1nnnc1Cl)C(C#Cc1cc(Br)cnn1)([NH2+]N)C(=O)O | N | 9.095 |
| C[PH+](n1nnnc1Cl)C(C#Cc1cc(Br)cnn1)(NN)C(=O)O | P | 8.825 |

CS(=O)(=O)C(=CC=NO)ONc1nnns1:

| ion formed | atom | proton affinity (eV) |
| --- | --- | --- |
| CS(=O)(=O)C(=CC=NO)ONc1[nH+]nns1 | N | 9.398 |
| CS(=O)(=O)C(=CC=[NH+]O)ONc1nnns1 | N | 9.158 |
| CS(=O)(=O)C(=CC=NO)ONc1n[nH+]ns1 | N | 9.088 |
| CS(=O)(=O)C(=CC=NO)ONc1nn[nH+]s1 | N | 8.796 |
| CS(=O)(=O)C(=CC=NO)O[NH2+]c1nnns1 | N | 8.333 |

CS(=O)(=O)C(=O)c1nccc(F)n1:

| ion formed | atom | proton affinity (eV) |
| --- | --- | --- |
| CS(=O)(=O)C(=O)c1nc(F)cc[nH+]1 | N | 9.030 |
| CS(=O)(=O)C(=O)c1nccc(F)[nH+]1 | N | 8.772 |
| CS(=O)(=[OH+])C(=O)c1nccc(F)n1 | O | 8.574 |
| CS(=O)(=O)C(=[OH+])c1nccc(F)n1 | O | 8.004 |